**Heats of reaction, computed (isolated molecules, 298.15 K, from a machine-learned potential, ±3 kJ/mol)**

| reaction | type | heat of reaction (kJ/mol) |
| --- | --- | --- |
| CC(=O)C1NC(S(C)(=O)=O)Cc2nc(CCO)[nH]c21 + hydrogen ([H][H]) = CC(O)C1NC(S(C)(=O)=O)Cc2nc(CCO)[nH]c21 | hydrogenation of the C=O bond | -62 |
| CC(=O)C1NC(S(C)(=O)=O)Cc2nc(CCO)[nH]c21 + methane (C) = ethane (CC) + CS(=O)(=O)C1Cc2nc(CCO)[nH]c2C(C=O)N1 | exchange of groups with methane | 45 |
| CC(=O)C1NC(S(C)(=O)=O)Cc2nc(CCO)[nH]c21 + water (O) = CC(O)(O)C1NC(S(C)(=O)=O)Cc2nc(CCO)[nH]c21 | hydration of the carbonyl group | -39 |
| CC(=O)C1NC(S(C)(=O)=O)Cc2nc(CCO)[nH]c21 + chlorine (ClCl) = CC(=O)C1(Cl)NC(S(C)(=O)=O)Cc2nc(CCO)[nH]c21 + hydrogen chloride (Cl) | chlorination of a saturated carbon | -140 |
| CC(=O)C1NC(S(C)(=O)=O)Cc2nc(CCO)[nH]c21 + methylamine (CN) = CN=C(C)C1NC(S(C)(=O)=O)Cc2nc(CCO)[nH]c21 + water (O) | imine formation with methylamine | 2 |
| CC(=O)C1NC(S(C)(=O)=O)Cc2nc(CCO)[nH]c21 + hydrogen cyanide (C#N) = CC(O)(C#N)C1NC(S(C)(=O)=O)Cc2nc(CCO)[nH]c21 | addition of hydrogen cyanide to the carbonyl group | -50 |
| CC(=O)C1NC(S(C)(=O)=O)Cc2nc(CCO)[nH]c21 + methanol (CO) = COC(C)(O)C1NC(S(C)(=O)=O)Cc2nc(CCO)[nH]c21 | addition of methanol to the carbonyl group | -54 |
| CC(=O)C1NC(S(C)(=O)=O)Cc2nc(CCO)[nH]c21 = CC(=O)C1NC(S(C)(=O)=O)Cc2nc(CC=O)[nH]c21 + hydrogen ([H][H]) | loss of hydrogen from the alcohol | 84 |
| C=CN=CC=CC(N)=O + hydrogen chloride (Cl) = NC(=O)C=CC=NCCCl | addition of hydrogen chloride to the C=C bond | -45 |
| C=CN=CC=CC(N)=O + bromine (BrBr) = NC(=O)C=CC=NC(Br)CBr | addition of bromine to the C=C bond | -99 |
| C=CN=CC=CC(N)=O + water (O) = C=CN=CC(O)CC(N)=O | addition of water to the C=C bond | -42 |
| C=CN=CC=CC(N)=O + 1,3-butadiene (C=CC=C) = C=CN=CC1CC=CCC1C(N)=O | Diels-Alder reaction with 1,3-butadiene | -155 |
| C=CN=CC=CC(N)=O + hydrogen bromide (Br) = C=CN=CC(Br)CC(N)=O | addition of hydrogen bromide to the C=C bond | -57 |
| C=CN=CC=CC(N)=O + hydrogen ([H][H]) = CCN=CC=CC(N)=O | hydrogenation of the C=C bond | -111 |
| C=CN=CC=CC(N)=O + hydrogen ([H][H]) = C=CN=CCCC(N)=O | hydrogenation of the C=C bond | -114 |
| C=CN=CC=CC(N)=O + 1,3-butadiene (C=CC=C) = NC(=O)C=CC=NC1CC=CCC1 | Diels-Alder reaction with 1,3-butadiene | -157 |
| C=CC1CCC(O)C(C(C)=O)C1 + chlorine (ClCl) = C=CC1CCC(O)(Cl)C(C(C)=O)C1 + hydrogen chloride (Cl) | chlorination of a saturated carbon | -154 |
| C=CC1CCC(O)C(C(C)=O)C1 + hydrogen ([H][H]) = CCC1CCC(O)C(C(C)=O)C1 | hydrogenation of the C=C bond | -125 |
| C=CC1CCC(O)C(C(C)=O)C1 + water (O) = CC(=O)C1CC(CCO)CCC1O | addition of water to the C=C bond | -33 |
| C=CC1CCC(O)C(C(C)=O)C1 = C=CC1CCC=C(C(C)=O)C1 + water (O) | loss of water | 37 |
| C=CC1CCC(O)C(C(C)=O)C1 + methane (C) = ethylene (C=C) + CC(=O)C1CC(C)CCC1O | exchange of groups with methane | 20 |
| C=CC1CCC(O)C(C(C)=O)C1 + methanol (CO) = C=CC1CCC(O)C(C(C)(O)OC)C1 | addition of methanol to the carbonyl group | -28 |
| C=CC1CCC(O)C(C(C)=O)C1 + water (O) = CC(=O)C1CC(C(C)O)CCC1O | addition of water to the C=C bond | -51 |
| C=CC1CCC(O)C(C(C)=O)C1 + hydrogen bromide (Br) = CC(=O)C1CC(CCBr)CCC1O | addition of hydrogen bromide to the C=C bond | -72 |
| CCC1CCCCC1=O + chlorine (ClCl) = CCC1CCC(Cl)CC1=O + hydrogen chloride (Cl) | chlorination of a saturated carbon | -130 |
| CCC1CCCCC1=O + methylamine (CN) = CCC1CCCCC1=NC + water (O) | imine formation with methylamine | 2 |
| CCC1CCCCC1=O + hydrogen cyanide (C#N) = CCC1CCCCC1(O)C#N | addition of hydrogen cyanide to the carbonyl group | -49 |
| CCC1CCCCC1=O + hydrogen ([H][H]) = CCC1CCCCC1O | hydrogenation of the C=O bond | -59 |
| CCC1CCCCC1=O + methane (C) = ethane (CC) + CC1CCCCC1=O | exchange of groups with methane | 10 |
| CCC1CCCCC1=O + water (O) = CCC1CCCCC1(O)O | hydration of the carbonyl group | -25 |
| CCC1CCCCC1=O + hydroxylamine (NO) = CCC1CCCCC1=NO + water (O) | oxime formation | -42 |
| CCC1CCCCC1=O + chlorine (ClCl) = CCC1(Cl)CCCCC1=O + hydrogen chloride (Cl) | chlorination of a saturated carbon | -129 |
| C=CC=Cc1ccc(C)cc1 + methane (C) = propene (C=CC) + C=Cc1ccc(C)cc1 | exchange of groups with methane | 39 |
| C=CC=Cc1ccc(C)cc1 + methane (C) = ethylene (C=C) + CC=Cc1ccc(C)cc1 | exchange of groups with methane | 40 |
| C=CC=Cc1ccc(C)cc1 + chlorine (ClCl) = C=CC=Cc1ccc(CCl)cc1 + hydrogen chloride (Cl) | chlorination of a saturated carbon | -114 |
| C=CC=Cc1ccc(C)cc1 + bromine (BrBr) = Cc1ccc(C=CC(Br)CBr)cc1 | addition of bromine to the C=C bond | -105 |
| C=CC=Cc1ccc(C)cc1 + hydrogen bromide (Br) = Cc1ccc(C=CCCBr)cc1 | addition of hydrogen bromide to the C=C bond | -51 |
| C=CC=Cc1ccc(C)cc1 + bromine (BrBr) = C=CC(Br)C(Br)c1ccc(C)cc1 | addition of bromine to the C=C bond | -88 |
| C=CC=Cc1ccc(C)cc1 + nitric acid (O[N+](=O)[O-]) = C=CC=Cc1ccc(C)cc1[N+](=O)[O-] + water (O) | nitration of the aromatic ring with nitric acid | -114 |
| C=CC=Cc1ccc(C)cc1 + hydrogen ([H][H]) = CCC=Cc1ccc(C)cc1 | hydrogenation of the C=C bond | -107 |
| c1cc(C[SiH2]C2CCC2)ccn1 + nitric acid (O[N+](=O)[O-]) = O=[N+]([O-])c1cc(C[SiH2]C2CCC2)ccn1 + water (O) | nitration of the aromatic ring with nitric acid | -124 |
| c1cc(C[SiH2]C2CCC2)ccn1 + chlorine (ClCl) = ClC1CC([SiH2]Cc2ccncc2)C1 + hydrogen chloride (Cl) | chlorination of a saturated carbon | -137 |
| c1cc(C[SiH2]C2CCC2)ccn1 + hydrogen ([H][H]) = CCCC[SiH2]Cc1ccncc1 | opening of the four-membered ring with hydrogen | -151 |
| c1cc(C[SiH2]C2CCC2)ccn1 + chlorine (ClCl) = Clc1cnccc1C[SiH2]C1CCC1 + hydrogen chloride (Cl) | chlorination of the aromatic ring | -126 |
| c1cc(C[SiH2]C2CCC2)ccn1 + chlorine (ClCl) = ClC1CCC1[SiH2]Cc1ccncc1 + hydrogen chloride (Cl) | chlorination of a saturated carbon | -139 |
| c1cc(C[SiH2]C2CCC2)ccn1 + chlorine (ClCl) = Clc1cc(C[SiH2]C2CCC2)ccn1 + hydrogen chloride (Cl) | chlorination of the aromatic ring | -132 |
| c1cc(C[SiH2]C2CCC2)ccn1 + hydrogen ([H][H]) = CCC(C)[SiH2]Cc1ccncc1 | opening of the four-membered ring with hydrogen | -144 |
| c1cc(C[SiH2]C2CCC2)ccn1 + nitric acid (O[N+](=O)[O-]) = O=[N+]([O-])c1cnccc1C[SiH2]C1CCC1 + water (O) | nitration of the aromatic ring with nitric acid | -115 |